# Computed conformers (gas phase, atoms numbered as in the SMILES, hydrogens last, from a machine-learned potential, ±0.004 eV)

## Oc1ccnnc1C[C@H]1CCOC1

{"conformer": "1", "shape": "H14-O1-C2-C3 159°; N6-C7-C8-C9 -93°; C7-C8-C9-C10 -160°; hydrogen bond O1-H···O12 1.82 Å", "delta_e_ev": 0.000}
{"conformer": "2", "shape": "H14-O1-C2-C3 179°; N6-C7-C8-C9 -2°; C7-C8-C9-C10 174°", "delta_e_ev": 0.189}
{"conformer": "3", "shape": "H14-O1-C2-C3 -1°; N6-C7-C8-C9 -98°; C7-C8-C9-C10 68°", "delta_e_ev": 0.196}
{"conformer": "4", "shape": "H14-O1-C2-C3 0°; N6-C7-C8-C9 99°; C7-C8-C9-C10 -180°", "delta_e_ev": 0.216}
{"conformer": "5", "shape": "H14-O1-C2-C3 180°; N6-C7-C8-C9 10°; C7-C8-C9-C10 69°", "delta_e_ev": 0.220}

## N#Cc1ccc(CC[C@H](N)Br)cc1

{"conformer": "1", "shape": "C5-C6-C7-C8 100°; C6-C7-C8-C9 -60°; C7-C8-C9-N10 -61°; C8-C9-N10-H21 179°", "delta_e_ev": 0.000}
{"conformer": "2", "shape": "C5-C6-C7-C8 92°; C6-C7-C8-C9 178°; C7-C8-C9-N10 -172°; C8-C9-N10-H21 -180°", "delta_e_ev": 0.023}
{"conformer": "3", "shape": "C5-C6-C7-C8 -87°; C6-C7-C8-C9 -179°; C7-C8-C9-N10 -64°; C8-C9-N10-H21 177°", "delta_e_ev": 0.035}
{"conformer": "4", "shape": "C5-C6-C7-C8 -111°; C6-C7-C8-C9 85°; C7-C8-C9-N10 -60°; C8-C9-N10-H21 -178°", "delta_e_ev": 0.079}
{"conformer": "5", "shape": "C5-C6-C7-C8 -114°; C6-C7-C8-C9 67°; C7-C8-C9-N10 45°; C8-C9-N10-H21 174°", "delta_e_ev": 0.131}

## O=S(=O)(Cc1ccccc1C(F)(F)F)c1ccc(B(O)O)[nH]1

{"conformer": "1", "shape": "O1-S2-C4-C5 -169°; S2-C4-C5-C6 -68°; C9-C10-C11-F12 2°; O1-S2-C15-C16 -169°; C17-C18-B19-O20 0°", "delta_e_ev": 0.000}
{"conformer": "2", "shape": "O1-S2-C4-C5 -169°; S2-C4-C5-C6 -68°; C9-C10-C11-F12 -117°; O1-S2-C15-C16 -169°; C17-C18-B19-O20 0°", "delta_e_ev": 0.107}
{"conformer": "3", "shape": "O1-S2-C4-C5 -170°; S2-C4-C5-C6 -66°; C9-C10-C11-F12 -119°; O1-S2-C15-C16 21°; C17-C18-B19-O20 -179°", "delta_e_ev": 0.139}
{"conformer": "4", "shape": "O1-S2-C4-C5 -172°; S2-C4-C5-C6 -67°; C9-C10-C11-F12 122°; O1-S2-C15-C16 18°; C17-C18-B19-O20 179°", "delta_e_ev": 0.140}

## CSc1c(C(=O)O[C@H]2S[C@H]2C#N)cccc1S(N)(=O)=O

{"conformer": "1", "shape": "C1-S2-C3-C4 92°; C3-C4-C5-O6 -73°; C4-C5-O7-C8 175°; C5-O7-C8-S9 -159°; C15-C16-S17-N18 122°", "delta_e_ev": 0.000}
{"conformer": "2", "shape": "C1-S2-C3-C4 -94°; C3-C4-C5-O6 -108°; C4-C5-O7-C8 175°; C5-O7-C8-S9 -154°; C15-C16-S17-N18 -119°", "delta_e_ev": 0.061}
{"conformer": "3", "shape": "C1-S2-C3-C4 -91°; C3-C4-C5-O6 47°; C4-C5-O7-C8 -179°; C5-O7-C8-S9 -161°; C15-C16-S17-N18 -119°", "delta_e_ev": 0.108}
{"conformer": "4", "shape": "C1-S2-C3-C4 82°; C3-C4-C5-O6 -76°; C4-C5-O7-C8 175°; C5-O7-C8-S9 -158°; C15-C16-S17-N18 -126°", "delta_e_ev": 0.117}

## CSc1c(C(=O)O[C@H]2S[C@@H]2C#N)cccc1S(N)(=O)=O

{"conformer": "1", "shape": "C1-S2-C3-C4 -88°; C3-C4-C5-O6 86°; C4-C5-O7-C8 175°; C5-O7-C8-S9 -153°; C15-C16-S17-N18 -120°", "delta_e_ev": 0.000}
{"conformer": "2", "shape": "C1-S2-C3-C4 -96°; C3-C4-C5-O6 -124°; C4-C5-O7-C8 -174°; C5-O7-C8-S9 -167°; C15-C16-S17-N18 -117°", "delta_e_ev": 0.031}
{"conformer": "3", "shape": "C1-S2-C3-C4 89°; C3-C4-C5-O6 -87°; C4-C5-O7-C8 -174°; C5-O7-C8-S9 -158°; C15-C16-S17-N18 120°", "delta_e_ev": 0.042}
{"conformer": "4", "shape": "C1-S2-C3-C4 -79°; C3-C4-C5-O6 91°; C4-C5-O7-C8 179°; C5-O7-C8-S9 86°; C15-C16-S17-N18 124°", "delta_e_ev": 0.042}

## CC(=O)N/C=C\OCc1ccc(C(F)(F)F)cc1

{"conformer": "1", "shape": "C1-C2-N4-C5 -178°; C2-N4-C5-C6 179°; C5-C6-O7-C8 -178°; C6-O7-C8-C9 -71°; O7-C8-C9-C10 160°", "delta_e_ev": 0.000}
{"conformer": "2", "shape": "C1-C2-N4-C5 179°; C2-N4-C5-C6 -179°; C5-C6-O7-C8 -169°; C6-O7-C8-C9 -66°; O7-C8-C9-C10 -38°", "delta_e_ev": 0.004}
{"conformer": "3", "shape": "C1-C2-N4-C5 -178°; C2-N4-C5-C6 179°; C5-C6-O7-C8 -168°; C6-O7-C8-C9 -68°; O7-C8-C9-C10 140°", "delta_e_ev": 0.005}
{"conformer": "4", "shape": "C1-C2-N4-C5 178°; C2-N4-C5-C6 179°; C5-C6-O7-C8 -155°; C6-O7-C8-C9 -173°; O7-C8-C9-C10 -147°", "delta_e_ev": 0.017}
{"conformer": "5", "shape": "C1-C2-N4-C5 178°; C2-N4-C5-C6 -179°; C5-C6-O7-C8 178°; C6-O7-C8-C9 -177°; O7-C8-C9-C10 -113°", "delta_e_ev": 0.027}